**Calculated bond dissociation enthalpy by substituent (isolated molecules, 298.15 K, machine-learned potential, ±0.6 kcal/mol)**

| substituent | molecule | product | bond dissociation enthalpy (kcal/mol) |
| --- | --- | --- | --- |
| acetyl | C#Cc1cccc(S(=O)(=O)NCC(C)=O)c1 | C#Cc1c[c]cc(S(=O)(=O)NCC(C)=O)c1 + [H] | 113.5 |
| methoxycarbonyl | C#Cc1cccc(S(=O)(=O)NCC(=O)OC)c1 | C#Cc1c[c]cc(S(=O)(=O)NCC(=O)OC)c1 + [H] | 112.8 |
| acetamido | C#Cc1cccc(S(=O)(=O)NCNC(C)=O)c1 | C#Cc1c[c]cc(S(=O)(=O)NCNC(C)=O)c1 + [H] | 113.4 |
| formyl | C#Cc1cccc(S(=O)(=O)NCC=O)c1 | C#Cc1c[c]cc(S(=O)(=O)NCC=O)c1 + [H] | 113.5 |
| methylsulfonyl | C#Cc1cccc(S(=O)(=O)NCS(C)(=O)=O)c1 | C#Cc1c[c]cc(S(=O)(=O)NCS(C)(=O)=O)c1 + [H] | 113.6 |
| mercapto | C#Cc1cccc(S(=O)(=O)NCS)c1 | C#Cc1c[c]cc(S(=O)(=O)NCS)c1 + [H] | 113.5 |
| carbamoyl | C#Cc1cccc(S(=O)(=O)NCC(N)=O)c1 | C#Cc1c[c]cc(S(=O)(=O)NCC(N)=O)c1 + [H] | 113.5 |
| dimethylamino | C#Cc1cccc(S(=O)(=O)NCN(C)C)c1 | C#Cc1c[c]cc(S(=O)(=O)NCN(C)C)c1 + [H] | 113.3 |
| amino | C#Cc1cccc(S(=O)(=O)NCN)c1 | C#Cc1c[c]cc(S(=O)(=O)NCN)c1 + [H] | 113.4 |
| cyclopropyl | C#Cc1cccc(S(=O)(=O)NCC2CC2)c1 | C#Cc1c[c]cc(S(=O)(=O)NCC2CC2)c1 + [H] | 113.3 |
| hydroxymethyl | C#Cc1cccc(S(=O)(=O)NCCO)c1 | C#Cc1c[c]cc(S(=O)(=O)NCCO)c1 + [H] | 113.5 |
| acetoxy | C#Cc1cccc(S(=O)(=O)NCOC(C)=O)c1 | C#Cc1c[c]cc(S(=O)(=O)NCOC(C)=O)c1 + [H] | 113.5 |

| substituent | molecule | product | bond dissociation enthalpy (kcal/mol) |
| --- | --- | --- | --- |
| acetamido | CC(=O)NCC(O)CN=[N+]=[N-] | CC(=O)N[CH]C(O)CN=[N+]=[N-] + [H] | 94.6 |
| benzyl | [N-]=[N+]=NCC(O)CCc1ccccc1 | [N-]=[N+]=NCC(O)[CH]Cc1ccccc1 + [H] | 100.4 |
| hydroxymethyl | [N-]=[N+]=NCC(O)CCO | [N-]=[N+]=NCC(O)[CH]CO + [H] | 101.0 |
| methyl | CCC(O)CN=[N+]=[N-] | C[CH]C(O)CN=[N+]=[N-] + [H] | 100.1 |
| nitro | [N-]=[N+]=NCC(O)C[N+](=O)[O-] | [N-]=[N+]=NCC(O)[CH][N+](=O)[O-] + [H] | 99.0 |
| carbamoyl | [N-]=[N+]=NCC(O)CC(N)=O | [N-]=[N+]=NCC(O)[CH]C(N)=O + [H] | 96.9 |
| H | CC(O)CN=[N+]=[N-] | [CH2]C(O)CN=[N+]=[N-] + [H] | 102.9 |
| ethynyl | C#CCC(O)CN=[N+]=[N-] | C#C[CH]C(O)CN=[N+]=[N-] + [H] | 90.9 |